Conformers (computed, isolated molecules, atoms numbered as in the SMILES, hydrogens last, from a machine-learned potential, ±0.004 eV)

**C[Si](C)(C)c1ccncc1CC(=O)c1ccccc1**

{"conformer": "1", "shape": "C1-Si2-C5-C6 -129°; C9-C10-C11-C12 90°; C10-C11-C12-O13 -3°; C11-C12-C14-C15 -179°", "delta_e_ev": 0.000}
{"conformer": "2", "shape": "C1-Si2-C5-C6 161°; C9-C10-C11-C12 110°; C10-C11-C12-O13 1°; C11-C12-C14-C15 0°", "delta_e_ev": 0.001}
{"conformer": "3", "shape": "C1-Si2-C5-C6 136°; C9-C10-C11-C12 120°; C10-C11-C12-O13 124°; C11-C12-C14-C15 -13°", "delta_e_ev": 0.018}
{"conformer": "4", "shape": "C1-Si2-C5-C6 5°; C9-C10-C11-C12 32°; C10-C11-C12-O13 -112°; C11-C12-C14-C15 -178°", "delta_e_ev": 0.021}

**Cl[C@@H]1CCC[C@@H](c2ccccc2)C1**

{"conformer": "1", "shape": "C5-C6-C7-C8 59°; Cl1 on C2 axial; C7 on C6 equatorial", "delta_e_ev": 0.000}
{"conformer": "2", "shape": "C5-C6-C7-C8 58°", "delta_e_ev": 0.278}
{"conformer": "3", "shape": "C5-C6-C7-C8 71°", "delta_e_ev": 0.305}

**Cl[C@@H]1CCC[C@H](c2ccccc2)C1**

{"conformer": "1", "shape": "C5-C6-C7-C8 -63°; Cl1 on C2 equatorial; C7 on C6 equatorial", "delta_e_ev": 0.000}
{"conformer": "2", "shape": "C5-C6-C7-C8 110°", "delta_e_ev": 0.274}
{"conformer": "3", "shape": "C5-C6-C7-C8 -58°", "delta_e_ev": 0.322}

**CCCO[P@@](=O)(O)OP(=O)(O)O**

{"conformer": "1", "shape": "C1-C2-C3-O4 -176°; C2-C3-O4-P5 -91°; C3-O4-P5-O6 25°; O4-P5-O7-H20 155°; O4-P5-O8-P9 -179°; hydrogen bond O7-H···O10 2.01 Å; hydrogen bond O11-H···O6 1.95 Å", "delta_e_ev": 0.000}
{"conformer": "2", "shape": "C1-C2-C3-O4 -63°; C2-C3-O4-P5 -178°; C3-O4-P5-O6 -177°; O4-P5-O7-H20 158°; O4-P5-O8-P9 178°; hydrogen bond O7-H···O10 1.99 Å; hydrogen bond O11-H···O6 1.95 Å", "delta_e_ev": 0.027}
{"conformer": "3", "shape": "C1-C2-C3-O4 -179°; C2-C3-O4-P5 -179°; C3-O4-P5-O6 55°; O4-P5-O7-H20 -149°; O4-P5-O8-P9 103°; hydrogen bond O11-H···O6 1.79 Å", "delta_e_ev": 0.068}
{"conformer": "4", "shape": "C1-C2-C3-O4 -179°; C2-C3-O4-P5 -169°; C3-O4-P5-O6 57°; O4-P5-O7-H20 -150°; O4-P5-O8-P9 120°; hydrogen bond O12-H···O6 1.73 Å", "delta_e_ev": 0.131}
{"conformer": "5", "shape": "C1-C2-C3-O4 63°; C2-C3-O4-P5 179°; C3-O4-P5-O6 -51°; O4-P5-O7-H20 -160°; O4-P5-O8-P9 104°; hydrogen bond O12-H···O6 1.78 Å", "delta_e_ev": 0.133}

**CC(=O)N[C@@H]1NC(=O)[C@@H]1CCl**

{"conformer": "1", "shape": "C1-C2-N4-C5 -173°; C2-N4-C5-N6 -63°; C7-C9-C10-Cl11 -170°", "delta_e_ev": 0.000}
{"conformer": "2", "shape": "C1-C2-N4-C5 -171°; C2-N4-C5-N6 -64°; C7-C9-C10-Cl11 -171°", "delta_e_ev": 0.002}
{"conformer": "3", "shape": "C1-C2-N4-C5 174°; C2-N4-C5-N6 -109°; C7-C9-C10-Cl11 -43°", "delta_e_ev": 0.037}
{"conformer": "4", "shape": "C1-C2-N4-C5 175°; C2-N4-C5-N6 -111°; C7-C9-C10-Cl11 -43°", "delta_e_ev": 0.039}
{"conformer": "5", "shape": "C1-C2-N4-C5 -169°; C2-N4-C5-N6 -151°; C7-C9-C10-Cl11 -172°", "delta_e_ev": 0.077}